Heats of reaction (computed, gas phase, 298.15 K, machine-learned potential, ±0.8 kcal/mol)

| reaction | type | reaction enthalpy (kcal/mol) |
| --- | --- | --- |
| CS(=O)(=O)c1ccccc1Cl + nitric acid, O[N+](=O)[O-] → CS(=O)(=O)c1c(Cl)cccc1[N+](=O)[O-] + water, O | nitration of the aromatic ring with nitric acid | -18.5 |
| CS(=O)(=O)c1ccccc1Cl + chlorine, ClCl → O=S(=O)(CCl)c1ccccc1Cl + hydrogen chloride, Cl | chlorination of a saturated carbon | -23.1 |
| CS(=O)(=O)c1ccccc1Cl + nitric acid, O[N+](=O)[O-] → CS(=O)(=O)c1cccc([N+](=O)[O-])c1Cl + water, O | nitration of the aromatic ring with nitric acid | -21.2 |
| CS(=O)(=O)c1ccccc1Cl + chlorine, ClCl → CS(=O)(=O)c1cccc(Cl)c1Cl + hydrogen chloride, Cl | chlorination of the aromatic ring | -26.3 |